Tautomeric equilibria (computed, gas phase, 298.15 K, machine-learned potential, ±0.4 kcal/mol)

| tautomer A | tautomer B | ΔH (A to B) (kcal/mol) | ΔG (A to B) (kcal/mol) | B at equilibrium (%) |
| --- | --- | --- | --- | --- |
| O=C(C=CO)CCCO | OC=CC(O)=CCCO | 16.7 | 15.8 | <1 |
| O=C(C=CO)CCCO | O=CCC(O)=CCCO | 11.6 | 10.1 | <1 |
| O=C(C=CO)CCCO | O=CCC(=O)CCCO | 3.5 | 2.5 | 2 |
| O=C(C=CO)CCCO | O=CC=C(O)CCCO | 1.4 | 0.8 | 21 |
| O=CCC(=O)C=CCF | O=CC=C(O)C=CCF | -5.9 | -4.6 | >99 |
| O=CCC(=O)C=CCF | O=C(C=CO)C=CCF | -3.8 | -2.7 | >99 |
| C=CC(=O)OCC(=O)O | C=CC(=O)OC=C(O)O | 24.2 | 24.7 | <1 |
| C=CC(=O)OCC(C)=O | C=CC(=O)OCC(=C)O | 9.3 | 10.4 | <1 |
| C=CC(=O)OCC(C)=O | C=CC(=O)OC=C(C)O | 8.4 | 8.7 | <1 |